**Calculated bond dissociation enthalpies of NC(=O)CC=NO (isolated molecules, 298.15 K, ±0.019 eV)**

bond: radicals formed; bond dissociation enthalpy (eV)
- N-H: [NH]C(=O)CC=NO + [H]; 4.919
- C-H: NC(=O)C[C]=NO + [H]; 4.546
- C-N: [NH2] + O=[C]CC=NO; 4.358
- C-C: [CH2]C(N)=O + [CH]=NO; 4.097
- O-H: NC(=O)CC=N[O] + [H]; 3.685
- C-H: NC(=O)[CH]C=NO + [H]; 3.652
- C-C: N[C]=O + [CH2]C=NO; 3.189
- N-O: [N]=CCC(N)=O + [OH]; 2.749